**Calculated heats of reaction (isolated molecules, 298.15 K, ±3 to 5 kJ/mol)**

{"reaction": "COc1cc(O)ns1 + chlorine (ClCl) -> COc1snc(O)c1Cl + hydrogen chloride (Cl)", "type": "chlorination of the aromatic ring", "reaction_enthalpy_kj_per_mol": -103}
{"reaction": "COc1cc(O)ns1 + nitric acid (O[N+](=O)[O-]) -> COc1snc(O)c1[N+](=O)[O-] + water (O)", "type": "nitration of the aromatic ring with nitric acid", "reaction_enthalpy_kj_per_mol": -109}
{"reaction": "COc1cc(O)ns1 + chlorine (ClCl) -> Oc1cc(OCCl)sn1 + hydrogen chloride (Cl)", "type": "chlorination of a saturated carbon", "reaction_enthalpy_kj_per_mol": -119}
{"reaction": "COc1cc(OC(=O)c2cncc([Si](C)(C)C)n2)cnn1 + chlorine (ClCl) -> COc1cc(OC(=O)c2nc([Si](C)(C)C)cnc2Cl)cnn1 + hydrogen chloride (Cl)", "type": "chlorination of the aromatic ring", "reaction_enthalpy_kj_per_mol": -107}
{"reaction": "COc1cc(OC(=O)c2cncc([Si](C)(C)C)n2)cnn1 + chlorine (ClCl) -> C[Si](C)(C)c1cncc(C(=O)Oc2cnnc(OCCl)c2)n1 + hydrogen chloride (Cl)", "type": "chlorination of a saturated carbon", "reaction_enthalpy_kj_per_mol": -118}
{"reaction": "COc1cc(OC(=O)c2cncc([Si](C)(C)C)n2)cnn1 + water (O) -> COc1cc(O)cnn1 + C[Si](C)(C)c1cncc(C(=O)O)n1", "type": "hydrolysis of the C(=O)-O bond", "reaction_enthalpy_kj_per_mol": -25}
{"reaction": "COc1cc(OC(=O)c2cncc([Si](C)(C)C)n2)cnn1 + chlorine (ClCl) -> COc1nncc(OC(=O)c2cncc([Si](C)(C)C)n2)c1Cl + hydrogen chloride (Cl)", "type": "chlorination of the aromatic ring", "reaction_enthalpy_kj_per_mol": -108}
{"reaction": "COc1cc(OC(=O)c2cncc([Si](C)(C)C)n2)cnn1 + nitric acid (O[N+](=O)[O-]) -> COc1cc(OC(=O)c2cncc([Si](C)(C)C)n2)c([N+](=O)[O-])nn1 + water (O)", "type": "nitration of the aromatic ring with nitric acid", "reaction_enthalpy_kj_per_mol": -96}
{"reaction": "COc1cc(OC(=O)c2cncc([Si](C)(C)C)n2)cnn1 + nitric acid (O[N+](=O)[O-]) -> COc1nncc(OC(=O)c2cncc([Si](C)(C)C)n2)c1[N+](=O)[O-] + water (O)", "type": "nitration of the aromatic ring with nitric acid", "reaction_enthalpy_kj_per_mol": -80}
{"reaction": "COc1cc(OC(=O)c2cncc([Si](C)(C)C)n2)cnn1 + chlorine (ClCl) -> COc1cc(OC(=O)c2cncc([Si](C)(C)CCl)n2)cnn1 + hydrogen chloride (Cl)", "type": "chlorination of a saturated carbon", "reaction_enthalpy_kj_per_mol": -105}
{"reaction": "COc1cc(OC(C(N)c2ncn(C#N)n2)[Si](C)(C)C)nnn1 + water (O) -> COc1cc(OC(C(N)c2ncn(C(N)=O)n2)[Si](C)(C)C)nnn1", "type": "addition of water to the C≡N bond", "reaction_enthalpy_kj_per_mol": -179}
{"reaction": "COc1cc(OC(C(N)c2ncn(C#N)n2)[Si](C)(C)C)nnn1 + methane (C) -> CC(N)c1ncn(C#N)n1 + COc1cc(OC[Si](C)(C)C)nnn1", "type": "exchange of groups with methane", "reaction_enthalpy_kj_per_mol": 22}
{"reaction": "COc1cc(OC(C(N)c2ncn(C#N)n2)[Si](C)(C)C)nnn1 + nitric acid (O[N+](=O)[O-]) -> COc1cc(OC(C(N)c2nc([N+](=O)[O-])n(C#N)n2)[Si](C)(C)C)nnn1 + water (O)", "type": "nitration of the aromatic ring with nitric acid", "reaction_enthalpy_kj_per_mol": -62}
{"reaction": "COc1cc(OC(C(N)c2ncn(C#N)n2)[Si](C)(C)C)nnn1 + methane (C) -> COc1cc(OC(C)[Si](C)(C)C)nnn1 + N#Cn1cnc(CN)n1", "type": "exchange of groups with methane", "reaction_enthalpy_kj_per_mol": 25}
{"reaction": "COc1cc(OC(C(N)c2ncn(C#N)n2)[Si](C)(C)C)nnn1 + chlorine (ClCl) -> COc1cc(OC(C(N)c2ncn(C#N)n2)[Si](C)(C)CCl)nnn1 + hydrogen chloride (Cl)", "type": "chlorination of a saturated carbon", "reaction_enthalpy_kj_per_mol": -98}
{"reaction": "COc1cc(OC(C(N)c2ncn(C#N)n2)[Si](C)(C)C)nnn1 + nitric acid (O[N+](=O)[O-]) -> COc1nnnc(OC(C(N)c2ncn(C#N)n2)[Si](C)(C)C)c1[N+](=O)[O-] + water (O)", "type": "nitration of the aromatic ring with nitric acid", "reaction_enthalpy_kj_per_mol": -85}
{"reaction": "COc1cc(OC(C(N)c2ncn(C#N)n2)[Si](C)(C)C)nnn1 + chlorine (ClCl) -> COc1nnnc(OC(C(N)c2ncn(C#N)n2)[Si](C)(C)C)c1Cl + hydrogen chloride (Cl)", "type": "chlorination of the aromatic ring", "reaction_enthalpy_kj_per_mol": -115}
{"reaction": "COc1cc(OC(C(N)c2ncn(C#N)n2)[Si](C)(C)C)nnn1 + chlorine (ClCl) -> COc1cc(OC(Cl)(C(N)c2ncn(C#N)n2)[Si](C)(C)C)nnn1 + hydrogen chloride (Cl)", "type": "chlorination of a saturated carbon", "reaction_enthalpy_kj_per_mol": -120}